**Calculated geometry (gas phase, Å, at the energy minimum)**

C=C[C@H]1CSC[C@H]2CC[C@H](C)[C@H]21, C11H18S

Rotational constants (GHz): 0.900, 0.868, 0.501

30
C=C[C@H]1CSC[C@H]2CC[C@H](C)[C@H]21
C 1.197 0.542 -3.315
C 0.305 0.176 -2.395
C -0.016 0.973 -1.164
C -1.507 1.311 -1.160
S -1.952 2.439 0.173
C -1.418 1.362 1.515
C 0.056 0.981 1.433
C 0.378 -0.093 2.474
C -0.167 -1.381 1.845
C 0.017 -1.206 0.317
C 1.048 -2.188 -0.229
C 0.449 0.271 0.125
H 1.382 -0.061 -4.192
H 1.766 1.457 -3.210
H -0.253 -0.744 -2.537
H 0.526 1.921 -1.227
H -1.776 1.811 -2.090
H -2.116 0.407 -1.081
H -1.611 1.903 2.442
H -2.055 0.475 1.513
H 0.649 1.887 1.572
H -0.054 0.120 3.453
H 1.460 -0.162 2.598
H 0.352 -2.267 2.208
H -1.220 -1.507 2.096
H -0.937 -1.382 -0.188
H 1.269 -2.011 -1.280
H 1.982 -2.089 0.327
H 0.701 -3.216 -0.118
H 1.544 0.272 0.093

C=C[C@H]1CSC[C@H]2CC[C@@H](C)[C@H]21, C11H18S

Rotational constants (GHz): 1.152, 0.769, 0.588

30
C=C[C@H]1CSC[C@H]2CC[C@@H](C)[C@H]21
C -0.687 2.207 1.858
C -0.829 1.384 0.820
C -0.854 -0.115 0.947
C -2.273 -0.620 0.650
S -2.776 -0.304 -1.056
C -1.511 -1.334 -1.829
C -0.091 -1.001 -1.394
C 0.508 0.301 -1.947
C 1.628 0.682 -0.951
C 1.611 -0.413 0.134
C 2.181 0.008 1.478
C 0.165 -0.933 0.121
H -0.729 3.280 1.736
H -0.519 1.828 2.859
H -1.015 1.802 -0.161
H -0.650 -0.342 1.999
H -2.998 -0.110 1.282
H -2.345 -1.693 0.841
H -1.737 -2.376 -1.596
H -1.624 -1.204 -2.906
H 0.534 -1.825 -1.757
H 0.884 0.156 -2.959
H -0.259 1.074 -1.998
H 1.434 1.655 -0.500
H 2.604 0.740 -1.432
H 2.219 -1.245 -0.237
H 1.658 0.874 1.878
H 2.112 -0.803 2.205
H 3.234 0.272 1.377
H 0.128 -1.944 0.540